**Vibrations of C=C[C@@H]1CC[C@@H](CO)OC1, C8H14O2, calculated (isolated molecules, harmonic)**

Frequencies (harmonic, cm-1): 68, 73, 126, 170, 228, 251, 273, 315, 369, 419, 468, 474, 484, 512, 611, 674, 812, 849, 885, 940, 941, 966, 1008, 1016, 1023, 1050, 1094, 1106, 1132, 1147, 1160, 1180, 1218, 1236, 1261, 1288, 1306, 1321, 1334, 1341, 1368, 1383, 1395, 1404, 1418, 1451, 1466, 1483, 1495, 1505, 1508, 1693, 2974, 2977, 3013, 3017, 3034, 3038, 3082, 3088, 3106, 3110, 3130, 3146, 3238, 3814
Zero-point energy: 559 kJ/mol
Entropy at 298.15 K (vibrations below 60 cm^-1 counted as 60): 411.4 J/(mol K)
Rotational constants (GHz): 3.572, 0.669, 0.595